Bond strengths, calculated (isolated molecules, 298.15 K, some bonds left out, machine-learned potential, ±0.03 eV):

CS(=O)(=O)c1c([N+](=O)[O-])nnn1CC(Cl)=CC1CCCNC1:

bond: radicals formed | bond dissociation enthalpy (eV)
- C-H: CS(=O)(=O)c1c([N+](=O)[O-])nnn1CC(Cl)=[C]C1CCCNC1 + [H] | 4.732
- C-C: [CH]=C(Cl)Cn1nnc([N+](=O)[O-])c1S(C)(=O)=O + [CH]1CCCNC1 | 4.546
- C-H: [CH2]S(=O)(=O)c1c([N+](=O)[O-])nnn1CC(Cl)=CC1CCCNC1 + [H] | 4.495
- C-H: CS(=O)(=O)c1c([N+](=O)[O-])nnn1CC(Cl)=CC1C[CH]CNC1 + [H] | 4.363
- C-H: CS(=O)(=O)c1c([N+](=O)[O-])nnn1CC(Cl)=CC1[CH]CCNC1 + [H] | 4.322
- C-N: CS(=O)(=O)C1=C([N+](=O)[O-])N=N[N]1 + [CH2]C(Cl)=CC1CCCNC1 | 4.179
- C-C: [CH2]n1nnc([N+](=O)[O-])c1S(C)(=O)=O + Cl[C]=CC1CCCNC1 | 4.177
- N-H: CS(=O)(=O)c1c([N+](=O)[O-])nnn1CC(Cl)=CC1CCC[N]C1 + [H] | 4.149
- C-Cl: CS(=O)(=O)c1c([N+](=O)[O-])nnn1C[C]=CC1CCCNC1 + [Cl] | 4.137
- C-H: CS(=O)(=O)c1c([N+](=O)[O-])nnn1CC(Cl)=CC1[CH]NCCC1 + [H] | 3.995
- C-H: CS(=O)(=O)c1c([N+](=O)[O-])nnn1CC(Cl)=CC1CC[CH]NC1 + [H] | 3.988
- C-H: CS(=O)(=O)c1c([N+](=O)[O-])nnn1[CH]C(Cl)=CC1CCCNC1 + [H] | 3.966
- C-H: CS(=O)(=O)c1c([N+](=O)[O-])nnn1CC(Cl)=C[C]1CCCNC1 + [H] | 3.792
- C-S: C[S](=O)=O + O=[N+]([O-])c1[c]n(CC(Cl)=CC2CCCNC2)nn1 | 3.700
- C-S: [CH3] + O=[N+]([O-])c1nnn(CC(Cl)=CC2CCCNC2)c1[S](=O)=O | 3.169

CS(=O)(=O)c1c[nH]nn1:

- C-H: CS(=O)(=O)c1[c][nH]nn1 + [H] | 5.355
- N-H: CS(=O)(=O)C1=C[N]N=N1 + [H] | 4.741
- C-H: [CH2]S(=O)(=O)c1c[nH]nn1 + [H] | 4.551
- C-S: C[S](=O)=O + [c]1c[nH]nn1 | 3.701
- C-S: [CH3] + O=[S](=O)c1c[nH]nn1 | 3.175

CS(=O)(=O)c1cc(C=Nc2cnoc2)nn1CO:

- C-H: CS(=O)(=O)c1[c]c(C=Nc2cnoc2)nn1CO + [H] | 5.329
- C-H: CS(=O)(=O)c1cc(C=Nc2[c]onc2)nn1CO + [H] | 5.133
- C-H: CS(=O)(=O)c1cc(C=Nc2[c]noc2)nn1CO + [H] | 5.028
- C-C: CS(=O)(=O)c1c[c]nn1CO + [CH]=Nc1cnoc1 | 4.883
- O-H: CS(=O)(=O)c1cc(C=Nc2cnoc2)nn1C[O] + [H] | 4.624
- C-H: [CH2]S(=O)(=O)c1cc(C=Nc2cnoc2)nn1CO + [H] | 4.526
- C-H: CS(=O)(=O)c1cc([C]=Nc2cnoc2)nn1CO + [H] | 4.336
- C-N: CS(=O)(=O)c1cc(C=[N])nn1CO + [c]1cnoc1 | 4.278
- C-N: CS(=O)(=O)C1=CC(C=Nc2cnoc2)=N[N]1 + [CH2]O | 4.007
- C-H: CS(=O)(=O)c1cc(C=Nc2cnoc2)nn1[CH]O + [H] | 4.006
- C-O: [CH2]n1nc(C=Nc2cnoc2)cc1S(C)(=O)=O + [OH] | 3.985
- C-S: C[S](=O)=O + OCn1[c]cc(C=Nc2cnoc2)n1 | 3.771
- C-S: [CH3] + O=[S](=O)c1cc(C=Nc2cnoc2)nn1CO | 3.247

CS(=O)(=O)c1cc(CN)cc(O)c1C(=O)OC1CCCOC1:

- C-O: CS(=O)(=O)c1cc(CN)c[c]c1C(=O)OC1CCCOC1 + [OH] | 5.082
- C-H: CS(=O)(=O)c1cc(CN)[c]c(O)c1C(=O)OC1CCCOC1 + [H] | 4.993
- C-H: CS(=O)(=O)c1[c]c(CN)cc(O)c1C(=O)OC1CCCOC1 + [H] | 4.974
- C-C: CS(=O)(=O)c1[c]c(O)cc(CN)c1 + O=[C]OC1CCCOC1 | 4.824
- C-H: [CH2]S(=O)(=O)c1cc(CN)cc(O)c1C(=O)OC1CCCOC1 + [H] | 4.490
- C-H: CS(=O)(=O)c1cc(CN)cc(O)c1C(=O)O[C]1CCCOC1 + [H] | 4.444
- C-O: CS(=O)(=O)c1cc(CN)cc(O)c1[C]=O + [O]C1CCCOC1 | 4.403
- N-H: CS(=O)(=O)c1cc(C[NH])cc(O)c1C(=O)OC1CCCOC1 + [H] | 4.388
- C-H: CS(=O)(=O)c1cc(CN)cc(O)c1C(=O)OC1C[CH]COC1 + [H] | 4.362
- C-H: CS(=O)(=O)c1cc(CN)cc(O)c1C(=O)OC1[CH]CCOC1 + [H] | 4.332
- C-H: CS(=O)(=O)c1cc(CN)cc(O)c1C(=O)OC1[CH]OCCC1 + [H] | 4.258
- C-H: CS(=O)(=O)c1cc(CN)cc(O)c1C(=O)OC1CC[CH]OC1 + [H] | 4.191
- C-O: CS(=O)(=O)c1cc(CN)cc(O)c1C([O])=O + [CH]1CCCOC1 | 4.176
- C-C: CS(=O)(=O)c1c[c]cc(O)c1C(=O)OC1CCCOC1 + [CH2]N | 4.168
- O-H: CS(=O)(=O)c1cc(CN)cc([O])c1C(=O)OC1CCCOC1 + [H] | 4.096
- C-S: C[S](=O)=O + NCc1c[c]c(C(=O)OC2CCCOC2)c(O)c1 | 3.410
- C-H: CS(=O)(=O)c1cc([CH]N)cc(O)c1C(=O)OC1CCCOC1 + [H] | 3.371
- C-N: [CH2]c1cc(O)c(C(=O)OC2CCCOC2)c(S(C)(=O)=O)c1 + [NH2] | 3.178
- C-S: [CH3] + NCc1cc(O)c(C(=O)OC2CCCOC2)c([S](=O)=O)c1 | 3.101

CS(=O)(=O)c1cc(F)cc2ncncc12:

- C-F: CS(=O)(=O)c1c[c]cc2ncncc12 + [F] | 5.458
- C-H: CS(=O)(=O)c1cc(F)[c]c2ncncc12 + [H] | 5.131
- C-H: CS(=O)(=O)c1[c]c(F)cc2ncncc12 + [H] | 5.088
- C-H: CS(=O)(=O)c1cc(F)cc2n[c]ncc12 + [H] | 4.738
- C-H: CS(=O)(=O)c1cc(F)cc2ncn[c]c12 + [H] | 4.583
- C-H: [CH2]S(=O)(=O)c1cc(F)cc2ncncc12 + [H] | 4.534
- C-S: C[S](=O)=O + Fc1c[c]c2cncnc2c1 | 3.470
- C-S: [CH3] + O=[S](=O)c1cc(F)cc2ncncc12 | 3.168